**Calculated bond lengths and angles (gas phase, atoms numbered as in the SMILES, hydrogens last)**

**C=C[C@@H]1CC[C@H]([C@@H](CO)Nc2nc(N)n[nH]2)N1**

{"bond": "C1=C2", "length_angstrom": 1.331}
{"bond": "C2-C3", "length_angstrom": 1.504}
{"bond": "C3-C4", "length_angstrom": 1.534}
{"bond": "C4-C5", "length_angstrom": 1.527}
{"bond": "C5-C6", "length_angstrom": 1.542}
{"bond": "C6-C7", "length_angstrom": 1.532}
{"bond": "C7-C8", "length_angstrom": 1.532}
{"bond": "C8-O9", "length_angstrom": 1.404}
{"bond": "C7-N10", "length_angstrom": 1.464}
{"bond": "N10-C11", "length_angstrom": 1.364}
{"bond": "C11:N12", "length_angstrom": 1.325}
{"bond": "N12:C13", "length_angstrom": 1.367}
{"bond": "C13-N14", "length_angstrom": 1.378}
{"bond": "C13:N15", "length_angstrom": 1.312}
{"bond": "N15:N16", "length_angstrom": 1.380}
{"bond": "C6-N17", "length_angstrom": 1.484}
{"bond": "N17-C3", "length_angstrom": 1.471}
{"bond": "N16:C11", "length_angstrom": 1.342}
{"bond": "C1-H18", "length_angstrom": 1.080}
{"bond": "C1-H19", "length_angstrom": 1.080}
{"bond": "C2-H20", "length_angstrom": 1.085}
{"bond": "C3-H21", "length_angstrom": 1.092}
{"bond": "C4-H22", "length_angstrom": 1.091}
{"bond": "C4-H23", "length_angstrom": 1.089}
{"bond": "C5-H24", "length_angstrom": 1.091}
{"bond": "C5-H25", "length_angstrom": 1.087}
{"bond": "C6-H26", "length_angstrom": 1.093}
{"bond": "C7-H27", "length_angstrom": 1.096}
{"bond": "C8-H28", "length_angstrom": 1.097}
{"bond": "C8-H29", "length_angstrom": 1.090}
{"bond": "O9-H30", "length_angstrom": 0.973}
{"bond": "N10-H31", "length_angstrom": 1.014}
{"bond": "N14-H32", "length_angstrom": 1.006}
{"bond": "N14-H33", "length_angstrom": 1.006}
{"bond": "N16-H34", "length_angstrom": 1.001}
{"bond": "N17-H35", "length_angstrom": 1.010}

{"angle": "C1-C2-C3", "value_degrees": 126.0}
{"angle": "C2-C3-C4", "value_degrees": 111.5}
{"angle": "C2-C3-N17", "value_degrees": 112.9}
{"angle": "C4-C3-N17", "value_degrees": 104.4}
{"angle": "C3-C4-C5", "value_degrees": 102.5}
{"angle": "C4-C5-C6", "value_degrees": 104.2}
{"angle": "C5-C6-C7", "value_degrees": 112.0}
{"angle": "C5-C6-N17", "value_degrees": 106.6}
{"angle": "C7-C6-N17", "value_degrees": 111.8}
{"angle": "C6-C7-C8", "value_degrees": 109.5}
{"angle": "C6-C7-N10", "value_degrees": 106.3}
{"angle": "C8-C7-N10", "value_degrees": 113.2}
{"angle": "C7-C8-O9", "value_degrees": 114.4}
{"angle": "C7-N10-C11", "value_degrees": 120.8}

**C1CC[C@@H]2OCC[C@@H]2OC1**

{"bond": "C1-C2", "length_angstrom": 1.523}
{"bond": "C2-C3", "length_angstrom": 1.529}
{"bond": "C3-C4", "length_angstrom": 1.518}
{"bond": "C4-O5", "length_angstrom": 1.432}
{"bond": "O5-C6", "length_angstrom": 1.422}
{"bond": "C6-C7", "length_angstrom": 1.516}
{"bond": "C7-C8", "length_angstrom": 1.523}
{"bond": "C8-O9", "length_angstrom": 1.415}
{"bond": "O9-C10", "length_angstrom": 1.419}
{"bond": "C10-C1", "length_angstrom": 1.516}
{"bond": "C8-C4", "length_angstrom": 1.549}
{"bond": "C1-H11", "length_angstrom": 1.092}
{"bond": "C1-H12", "length_angstrom": 1.093}
{"bond": "C2-H13", "length_angstrom": 1.095}
{"bond": "C2-H14", "length_angstrom": 1.090}
{"bond": "C3-H15", "length_angstrom": 1.090}
{"bond": "C3-H16", "length_angstrom": 1.091}
{"bond": "C4-H17", "length_angstrom": 1.094}
{"bond": "C6-H18", "length_angstrom": 1.087}
{"bond": "C6-H19", "length_angstrom": 1.095}
{"bond": "C7-H20", "length_angstrom": 1.087}
{"bond": "C7-H21", "length_angstrom": 1.090}
{"bond": "C8-H22", "length_angstrom": 1.094}
{"bond": "C10-H23", "length_angstrom": 1.097}
{"bond": "C10-H24", "length_angstrom": 1.090}

{"angle": "C2-C1-C10", "value_degrees": 114.1}
{"angle": "C1-C2-C3", "value_degrees": 112.9}
{"angle": "C2-C3-C4", "value_degrees": 113.8}
{"angle": "C3-C4-O5", "value_degrees": 109.7}
{"angle": "C3-C4-C8", "value_degrees": 115.3}
{"angle": "O5-C4-C8", "value_degrees": 106.6}
{"angle": "C4-O5-C6", "value_degrees": 108.4}
{"angle": "O5-C6-C7", "value_degrees": 103.9}
{"angle": "C6-C7-C8", "value_degrees": 101.7}
{"angle": "C7-C8-O9", "value_degrees": 108.0}
{"angle": "C7-C8-C4", "value_degrees": 102.8}
{"angle": "O9-C8-C4", "value_degrees": 114.2}
{"angle": "C8-O9-C10", "value_degrees": 114.2}
{"angle": "O9-C10-C1", "value_degrees": 113.4}

**C=C[C@@H]1CCC[C@@H]1Cl**

{"bond": "C1=C2", "length_angstrom": 1.332}
{"bond": "C2-C3", "length_angstrom": 1.492}
{"bond": "C3-C4", "length_angstrom": 1.539}
{"bond": "C4-C5", "length_angstrom": 1.546}
{"bond": "C5-C6", "length_angstrom": 1.540}
{"bond": "C6-C7", "length_angstrom": 1.519}
{"bond": "C7-Cl8", "length_angstrom": 1.802}
{"bond": "C7-C3", "length_angstrom": 1.530}
{"bond": "C1-H9", "length_angstrom": 1.083}
{"bond": "C1-H10", "length_angstrom": 1.080}
{"bond": "C2-H11", "length_angstrom": 1.084}
{"bond": "C3-H12", "length_angstrom": 1.095}
{"bond": "C4-H13", "length_angstrom": 1.088}
{"bond": "C4-H14", "length_angstrom": 1.090}
{"bond": "C5-H15", "length_angstrom": 1.088}
{"bond": "C5-H16", "length_angstrom": 1.088}
{"bond": "C6-H17", "length_angstrom": 1.092}
{"bond": "C6-H18", "length_angstrom": 1.087}
{"bond": "C7-H19", "length_angstrom": 1.086}

{"angle": "C1-C2-C3", "value_degrees": 124.2}
{"angle": "C2-C3-C4", "value_degrees": 114.5}
{"angle": "C2-C3-C7", "value_degrees": 116.2}
{"angle": "C4-C3-C7", "value_degrees": 103.0}
{"angle": "C3-C4-C5", "value_degrees": 105.8}
{"angle": "C4-C5-C6", "value_degrees": 105.7}
{"angle": "C5-C6-C7", "value_degrees": 104.5}
{"angle": "C6-C7-Cl8", "value_degrees": 109.4}
{"angle": "C6-C7-C3", "value_degrees": 102.9}
{"angle": "Cl8-C7-C3", "value_degrees": 110.9}

**CO[C@@H]1CC[C@H](C(C)=O)[C@H](OC(C)=O)C1**

{"bond": "C1-O2", "length_angstrom": 1.409}
{"bond": "O2-C3", "length_angstrom": 1.420}
{"bond": "C3-C4", "length_angstrom": 1.526}
{"bond": "C4-C5", "length_angstrom": 1.523}
{"bond": "C5-C6", "length_angstrom": 1.523}
{"bond": "C6-C7", "length_angstrom": 1.523}
{"bond": "C7-C8", "length_angstrom": 1.509}
{"bond": "C7=O9", "length_angstrom": 1.210}
{"bond": "C6-C10", "length_angstrom": 1.525}
{"bond": "C10-O11", "length_angstrom": 1.441}
{"bond": "O11-C12", "length_angstrom": 1.345}
{"bond": "C12-C13", "length_angstrom": 1.498}
{"bond": "C12=O14", "length_angstrom": 1.205}
{"bond": "C10-C15", "length_angstrom": 1.523}
{"bond": "C15-C3", "length_angstrom": 1.520}
{"bond": "C1-H16", "length_angstrom": 1.095}
{"bond": "C1-H17", "length_angstrom": 1.087}
{"bond": "C1-H18", "length_angstrom": 1.093}
{"bond": "C3-H19", "length_angstrom": 1.098}
{"bond": "C4-H20", "length_angstrom": 1.094}
{"bond": "C4-H21", "length_angstrom": 1.090}
{"bond": "C5-H22", "length_angstrom": 1.088}
{"bond": "C5-H23", "length_angstrom": 1.090}
{"bond": "C6-H24", "length_angstrom": 1.098}
{"bond": "C8-H25", "length_angstrom": 1.085}
{"bond": "C8-H26", "length_angstrom": 1.091}
{"bond": "C8-H27", "length_angstrom": 1.090}
{"bond": "C10-H28", "length_angstrom": 1.090}
{"bond": "C13-H29", "length_angstrom": 1.089}
{"bond": "C13-H30", "length_angstrom": 1.084}
{"bond": "C13-H31", "length_angstrom": 1.087}
{"bond": "C15-H32", "length_angstrom": 1.088}
{"bond": "C15-H33", "length_angstrom": 1.093}

{"angle": "C1-O2-C3", "value_degrees": 113.4}
{"angle": "O2-C3-C4", "value_degrees": 112.7}
{"angle": "O2-C3-C15", "value_degrees": 107.2}
{"angle": "C4-C3-C15", "value_degrees": 110.8}
{"angle": "C3-C4-C5", "value_degrees": 111.6}
{"angle": "C4-C5-C6", "value_degrees": 110.7}
{"angle": "C5-C6-C7", "value_degrees": 112.2}
{"angle": "C5-C6-C10", "value_degrees": 111.4}
{"angle": "C7-C6-C10", "value_degrees": 111.1}
{"angle": "C6-C7-C8", "value_degrees": 117.3}
{"angle": "C6-C7-O9", "value_degrees": 121.3}
{"angle": "C8-C7-O9", "value_degrees": 121.4}
{"angle": "C6-C10-O11", "value_degrees": 105.2}
{"angle": "C6-C10-C15", "value_degrees": 112.0}